Calculated geometry (isolated molecules, Å, at the energy minimum)

20
C5H11NO2S
H -0.787 -0.190 1.194
S -0.038 1.969 1.915
C 1.471 -1.480 0.258
H -0.924 2.300 -2.547
C 1.369 -0.172 1.027
H 2.504 -1.838 0.320
O -0.159 0.780 -0.505
H -2.498 1.482 -2.671
O -2.359 1.081 -0.145
N 0.489 -2.438 0.761
H -1.362 2.136 1.840
H 2.136 0.522 0.678
H -0.978 0.583 -2.925
H 0.742 -2.746 1.692
C 0.009 0.481 0.888
H 0.464 -3.263 0.179
C -1.466 1.374 -2.360
H 1.549 -0.352 2.088
H 1.253 -1.297 -0.793
C -1.417 1.067 -0.895
SMILES: CC(=O)O[C@H](S)CCN

22
C6H12O3Si
H -0.847 0.289 2.270
H 1.343 -2.596 -0.739
Si -2.360 0.666 0.394
O -1.196 -1.113 -1.014
H -2.298 1.278 -0.942
C -0.433 -1.620 -0.220
H 0.389 -3.467 0.465
H 2.468 1.877 -1.943
H 0.065 2.264 1.084
H 0.100 1.360 -1.328
C -0.679 0.259 1.193
H -0.129 -3.448 -1.249
H -3.315 -0.448 0.483
O 1.778 0.149 -0.917
C 0.869 1.207 -0.579
H 2.964 1.750 -0.178
C 2.250 1.498 -0.954
H -2.858 1.733 1.304
C 0.332 -2.881 -0.448
C 0.428 1.257 0.856
H 1.297 1.065 1.489
O -0.167 -1.080 0.971
SMILES: CC(=O)O[C@H]([SiH3])C[C@H]1CO1

22
C6H12O3Si
H -0.328 2.274 -1.260
H -1.452 -1.117 3.165
H 1.142 3.796 0.083
C -1.675 -0.508 2.297
H -2.724 -0.591 2.025
Si 0.311 -2.325 -1.389
H 1.670 -2.553 -0.876
C -0.806 -0.924 1.155
C 0.867 0.443 -0.952
H 1.419 0.474 -1.896
O -1.212 -0.386 0.000
C -0.291 -0.540 -1.110
H -0.899 -0.243 -1.965
H 1.553 0.095 -0.179
O 0.136 2.060 0.788
H -0.661 -3.302 -0.874
O 0.164 -1.643 1.232
H 2.221 2.374 0.520
H 0.367 -2.475 -2.864
H -1.462 0.539 2.509
C 1.252 2.725 0.187
C 0.408 1.828 -0.599
SMILES: CC(=O)O[C@H]([SiH3])C[C@@H]1CO1